Enthalpies of isomers, computed (gas phase, 298.15 K, machine-learned potential, ±0.2 kcal/mol):

C11H10FN:

{"isomer": "C#CC[C@@H]1N[C@H]1c1ccc(F)cc1", "relative_enthalpy_kcal_per_mol": 0.0}
{"isomer": "C#CC[C@@H]1N[C@@H]1c1ccc(F)cc1", "relative_enthalpy_kcal_per_mol": 0.7}

C12H16S:

{"isomer": "CC(C)[C@@H]1C[C@@H]1/C=C/c1cccs1", "relative_enthalpy_kcal_per_mol": 0.0}
{"isomer": "CC(C)[C@@H]1C[C@H]1/C=C\\c1cccs1", "relative_enthalpy_kcal_per_mol": 0.4}
{"isomer": "CC(C)[C@@H]1C[C@H]1/C=C/c1cccs1", "relative_enthalpy_kcal_per_mol": 0.4}
{"isomer": "CC(C)[C@@H]1C[C@@H]1/C=C\\c1cccs1", "relative_enthalpy_kcal_per_mol": 0.8}

C3H8N2O3S:

{"isomer": "C[S@@](=O)[C@H](N)C[N+](=O)[O-]", "relative_enthalpy_kcal_per_mol": 0.0}
{"isomer": "C[S@@](=O)[C@@H](N)C[N+](=O)[O-]", "relative_enthalpy_kcal_per_mol": 1.1}